**Reaction enthalpies from bond strengths, computed (isolated molecules, 298.15 K, bond dissociation enthalpies in kJ/mol, ±1.7 kJ/mol)**

CBCl + chloromethane, CCl → CBC + chlorine, ClCl: ΔH 195 kJ/mol
  broken: B-Cl in CBCl 524, C-Cl in chloromethane, CCl 350
  formed: B-C in CBC 437, Cl-Cl in chlorine, ClCl 242